# Geometry and vibrations, computed (isolated molecules, Å, at the energy minimum)

## c1ncc2c(n1)CCCCC2, C9H12N2

23
c1ncc2c(n1)CCCCC2
C 2.6130 -1.4754 -1.2587
N 2.6208 -2.0685 -0.0695
C 1.7641 -1.5625 0.8216
C 0.9146 -0.4987 0.5537
C 1.0026 0.0457 -0.7331
N 1.8545 -0.4469 -1.6385
C 0.1404 1.1915 -1.1717
C -1.3578 0.8692 -1.1670
C -2.0121 0.9096 0.2097
C -1.5178 -0.1306 1.2091
C -0.0413 0.0118 1.5918
H 3.2959 -1.8669 -2.0010
H 1.7564 -2.0298 1.8004
H 0.4619 1.4606 -2.1754
H 0.3219 2.0539 -0.5225
H -1.5153 -0.1088 -1.6293
H -1.8596 1.5986 -1.8044
H -3.0901 0.7895 0.0869
H -1.8597 1.9050 0.6388
H -1.6913 -1.1365 0.8180
H -2.1143 -0.0402 2.1187
H 0.1698 1.0643 1.8048
H 0.1435 -0.5350 2.5176

Vibrational wavenumbers, cm⁻¹: 98, 116, 212, 245, 312, 328, 354, 418, 439, 507, 525, 606, 622, 730, 794, 818, 826, 845, 891, 932, 946, 978, 986, 1007, 1045, 1095, 1121, 1130, 1161, 1186, 1200, 1241, 1259, 1275, 1296, 1297, 1325, 1375, 1381, 1382, 1396, 1403, 1436, 1476, 1487, 1490, 1493, 1499, 1502, 1603, 1627, 3015, 3020, 3022, 3028, 3032, 3069, 3076, 3077, 3081, 3115, 3154, 3188
Zero-point energy: 125.2 kcal/mol
Entropy at 298.15 K (vibrations below 60 cm^-1 counted as 60): 381.8 J/(mol K)
Rotational constants (GHz): 2.191, 0.931, 0.706

## c1ncc2c(n1)CCCCN2, C8H11N3

22
c1ncc2c(n1)CCCCN2
C 2.2114 0.2761 2.3098
N 1.7634 -0.9257 2.6617
C 0.8867 -1.4763 1.8233
C 0.4683 -0.8646 0.6462
C 1.0463 0.3778 0.3493
N 1.9039 0.9476 1.2010
C 0.7837 1.0939 -0.9406
C -0.6777 1.4663 -1.1925
C -1.5553 0.2849 -1.5809
C -1.6908 -0.7773 -0.5039
N -0.4375 -1.4875 -0.2234
H 2.9050 0.7549 2.9872
H 0.5005 -2.4546 2.0922
H 1.1250 0.4524 -1.7594
H 1.4050 1.9868 -0.9322
H -1.0863 1.9605 -0.3072
H -0.7052 2.1983 -2.0006
H -1.1562 -0.1849 -2.4826
H -2.5575 0.6470 -1.8194
H -2.4047 -1.5293 -0.8383
H -2.0937 -0.3233 0.4101
H -0.6346 -2.4232 0.1002

Vibrational wavenumbers, cm⁻¹: 95, 115, 221, 251, 315, 333, 363, 434, 466, 530, 540, 607, 625, 731, 746, 792, 836, 837, 886, 926, 930, 977, 983, 996, 1072, 1106, 1130, 1161, 1184, 1195, 1225, 1266, 1281, 1302, 1320, 1327, 1380, 1386, 1397, 1404, 1431, 1470, 1483, 1486, 1494, 1504, 1521, 1610, 1627, 2984, 3022, 3032, 3034, 3078, 3086, 3090, 3116, 3142, 3194, 3556
Zero-point energy: 118.1 kcal/mol
Entropy at 298.15 K (vibrations below 60 cm^-1 counted as 60): 380.1 J/(mol K)
Rotational constants (GHz): 2.268, 0.942, 0.708

## c1ncc2c(n1)CCCN2, C7H9N3

19
c1ncc2c(n1)CCCN2
C 1.2852 -2.5643 -0.6322
N 0.9553 -2.8174 0.6345
C 0.3129 -1.8441 1.2732
C 0.0011 -0.6238 0.6753
C 0.4051 -0.4649 -0.6563
N 1.0418 -1.4422 -1.3042
C 0.1377 0.8175 -1.3916
C -0.9321 1.6497 -0.6920
C -0.6557 1.7087 0.8011
N -0.7180 0.3601 1.3432
H 1.8022 -3.3491 -1.1665
H 0.0297 -2.0355 2.3029
H 1.0730 1.3797 -1.4483
H -0.1434 0.5777 -2.4158
H -0.9576 2.6574 -1.1043
H -1.9147 1.2016 -0.8453
H -1.4051 2.3120 1.3096
H 0.3249 2.1709 0.9710
H -0.6423 0.3061 2.3457

Vibrational wavenumbers, cm⁻¹: 102, 141, 286, 305, 367, 427, 448, 481, 536, 562, 599, 684, 747, 757, 859, 893, 896, 918, 971, 974, 1028, 1101, 1109, 1167, 1197, 1207, 1236, 1243, 1273, 1298, 1319, 1377, 1380, 1387, 1431, 1477, 1491, 1495, 1518, 1522, 1609, 1630, 2980, 3040, 3055, 3100, 3103, 3111, 3146, 3196, 3598
Zero-point energy: 99.8 kcal/mol
Entropy at 298.15 K (vibrations below 60 cm^-1 counted as 60): 359.8 J/(mol K)
Rotational constants (GHz): 2.957, 1.202, 0.880

## c1ncc2c(n1)CCNCN2, C7H10N4

21
c1ncc2c(n1)CCNCN2
C -2.0431 -2.2636 -0.4627
N -1.2424 -2.5449 -1.4875
C -0.1275 -1.8206 -1.5580
C 0.2082 -0.8426 -0.6263
C -0.6903 -0.6578 0.4344
N -1.8230 -1.3648 0.4949
C -0.4117 0.2764 1.5741
C -0.1160 1.7278 1.1889
N 1.1665 1.9712 0.5489
C 1.3278 1.3431 -0.7312
N 1.4082 -0.1260 -0.7128
H -2.9630 -2.8273 -0.3938
H 0.5383 -2.0277 -2.3899
H -1.2787 0.2386 2.2320
H 0.4476 -0.1115 2.1314
H -0.8974 2.0993 0.5223
H -0.1526 2.3359 2.0923
H 1.9203 1.6876 1.1619
H 0.4980 1.6763 -1.3633
H 2.2595 1.6906 -1.1739
H 1.9714 -0.4600 -1.4818

Vibrational wavenumbers, cm⁻¹: 96, 116, 230, 250, 328, 344, 385, 447, 476, 536, 564, 606, 623, 723, 734, 784, 790, 857, 882, 927, 961, 982, 998, 1019, 1061, 1123, 1166, 1182, 1194, 1232, 1253, 1268, 1300, 1323, 1357, 1377, 1393, 1399, 1428, 1466, 1481, 1489, 1499, 1515, 1521, 1607, 1626, 3010, 3019, 3043, 3096, 3101, 3107, 3143, 3196, 3526, 3555
Zero-point energy: 111.1 kcal/mol
Entropy at 298.15 K (vibrations below 60 cm^-1 counted as 60): 378.0 J/(mol K)
Rotational constants (GHz): 2.343, 0.936, 0.706

## c1ncc2c(n1)CCS2, C6H6N2S

15
c1ncc2c(n1)CCS2
C 2.1557 0.7150 0.9737
N 2.6628 0.2698 -0.1714
C 1.8047 -0.2788 -1.0402
C 0.4552 -0.3682 -0.7453
C 0.0368 0.1310 0.4911
N 0.8734 0.6750 1.3621
C -1.4287 -0.0610 0.7497
C -2.0818 -0.2335 -0.6209
S -0.8462 -1.0537 -1.6944
H 2.8526 1.1593 1.6704
H 2.2158 -0.6425 -1.9726
H -1.8484 0.7743 1.3055
H -1.5523 -0.9654 1.3502
H -2.9740 -0.8515 -0.5945
H -2.3256 0.7305 -1.0633

Vibrational wavenumbers, cm⁻¹: 138, 156, 257, 355, 404, 474, 498, 530, 595, 688, 739, 758, 823, 884, 929, 989, 998, 1009, 1068, 1145, 1164, 1191, 1214, 1260, 1281, 1305, 1345, 1420, 1471, 1475, 1494, 1589, 1602, 3045, 3074, 3123, 3148, 3184, 3200
Zero-point energy: 71.5 kcal/mol
Entropy at 298.15 K (vibrations below 60 cm^-1 counted as 60): 348.2 J/(mol K)
Rotational constants (GHz): 3.028, 1.295, 0.926

## c1ncc2c(n1)CN[C@H](OC[C@H]1NCCO1)CCC2, C13H20N4O2

39
c1ncc2c(n1)CN[C@H](OC[C@H]1NCCO1)CCC2
C 3.7593 -0.6780 -0.8946
N 4.4105 0.3512 -0.3549
C 3.7276 1.4952 -0.3082
C 2.4240 1.6354 -0.7739
C 1.8494 0.4822 -1.3156
N 2.5196 -0.6747 -1.3772
C 0.4160 0.4424 -1.7749
N -0.5048 -0.0012 -0.7299
C -0.3848 0.7035 0.5348
O -1.3974 0.2491 1.4150
C -1.1358 -0.9573 2.1055
C -1.8192 -2.1648 1.4939
N -3.1591 -1.8810 1.0672
C -3.3968 -2.8932 0.0417
C -2.0370 -3.0444 -0.6470
O -1.0877 -2.6459 0.3451
C -0.5678 2.2130 0.3713
C 0.7070 3.0476 0.4939
C 1.7080 2.9537 -0.6646
H 4.2958 -1.6158 -0.9491
H 4.2447 2.3470 0.1206
H 0.3395 -0.2619 -2.6003
H 0.1044 1.4215 -2.1345
H -0.3537 -0.9905 -0.5495
H 0.5811 0.5062 1.0286
H -0.0610 -1.1493 2.1635
H -1.5237 -0.8301 3.1161
H -1.8295 -2.9725 2.2335
H -3.1432 -0.9601 0.6387
H -3.6882 -3.8258 0.5250
H -4.1897 -2.5879 -0.6354
H -1.9499 -2.3766 -1.5064
H -1.8225 -4.0659 -0.9577
H -1.0780 2.4175 -0.5718
H -1.2465 2.5174 1.1667
H 1.2180 2.7844 1.4240
H 0.4140 4.0946 0.5882
H 2.4611 3.7314 -0.5265
H 1.1962 3.1834 -1.6011

Vibrational wavenumbers, cm⁻¹: 18, 36, 54, 86, 94, 127, 143, 177, 209, 217, 258, 279, 296, 314, 342, 369, 410, 420, 435, 504, 508, 530, 550, 618, 645, 647, 672, 710, 747, 803, 819, 842, 854, 876, 884, 893, 909, 914, 941, 952, 952, 971, 1002, 1007, 1034, 1049, 1059, 1068, 1080, 1102, 1121, 1124, 1146, 1159, 1176, 1188, 1200, 1203, 1221, 1244, 1257, 1274, 1277, 1283, 1295, 1323, 1331, 1334, 1357, 1369, 1372, 1375, 1388, 1391, 1396, 1399, 1409, 1431, 1434, 1477, 1485, 1488, 1491, 1495, 1500, 1508, 1509, 1530, 1549, 1604, 1623, 2921, 3013, 3027, 3034, 3036, 3038, 3051, 3060, 3074, 3076, 3085, 3097, 3097, 3106, 3128, 3136, 3151, 3190, 3461, 3490
Zero-point energy: 212.2 kcal/mol
Entropy at 298.15 K (vibrations below 60 cm^-1 counted as 60): 535.4 J/(mol K)
Rotational constants (GHz): 0.684, 0.244, 0.209